Computed bond dissociation enthalpy by substituent (isolated molecules, 298.15 K, ±2 kJ/mol)

substituent	molecule	product	bond dissociation enthalpy (kJ/mol)
tert-butyl	COCC(C)CC(C)(C)C	[CH2]OC + C[CH]CC(C)(C)C	348
mercapto	COCC(C)CS	[CH2]OC + C[CH]CS	355
ethyl	CCCC(C)COC	C[CH]CCC + [CH2]OC	355
aminomethyl	COCC(C)CCN	[CH2]OC + C[CH]CCN	356
dimethylamino	COCC(C)CN(C)C	[CH2]OC + C[CH]CN(C)C	356
trifluoromethyl	COCC(C)CC(F)(F)F	[CH2]OC + C[CH]CC(F)(F)F	357
H	COCC(C)C	[CH2]OC + C[CH]C	357
cyclopropyl	COCC(C)CC1CC1	[CH2]OC + C[CH]CC1CC1	359
formyl	COCC(C)CC=O	[CH2]OC + C[CH]CC=O	359
vinyl	C=CCC(C)COC	C=CC[CH]C + [CH2]OC	359
carboxy	COCC(C)CC(=O)O	[CH2]OC + C[CH]CC(=O)O	360
acetyl	COCC(C)CC(C)=O	[CH2]OC + C[CH]CC(C)=O	360
methoxycarbonyl	COCC(C)CC(=O)OC	[CH2]OC + C[CH]CC(=O)OC	361
acetoxy	COCC(C)COC(C)=O	[CH2]OC + C[CH]COC(C)=O	361
fluoro	COCC(C)CF	[CH2]OC + C[CH]CF	361
methoxy	COCC(C)COC	[CH2]OC + C[CH]COC	362
carbamoyl	COCC(C)CC(N)=O	[CH2]OC + C[CH]CC(N)=O	362
phenyl	COCC(C)Cc1ccccc1	[CH2]OC + C[CH]Cc1ccccc1	363
ethynyl	C#CCC(C)COC	C#CC[CH]C + [CH2]OC	364
cyano	COCC(C)CC#N	[CH2]OC + C[CH]CC#N	368